**Calculated tautomers (isolated molecules, 298.15 K, machine-learned potential, ±0.03 eV)**

tautomer A	tautomer B	ΔH (A to B) (eV)	ΔG (A to B) (eV)	B at equilibrium (%)
C=Cc1csc(S)n1	C=Cc1csc(=S)[nH]1	-0.115	-0.098	98
CC(=O)Nc1cccc(C)c1NC(C)=O	C=C(O)Nc1c(C)cccc1N=C(C)O	1.502	1.523	<1
CC(=O)Nc1cccc(C)c1NC(C)=O	C=C(O)Nc1cccc(C)c1NC(=C)O	2.114	2.142	<1
CC(=O)Nc1cccc(C)c1NC(C)=O	C=C(O)Nc1cccc(C)c1NC(C)=O	1.069	1.098	<1
CC(=O)Nc1cccc(C)c1NC(C)=O	CC(=O)Nc1c(C)cccc1N=C(C)O	0.475	0.452	<1
NCc1cccc(C(=O)NCF)c1	NCc1cccc(C(O)=NCF)c1	0.514	0.524	<1
FC(F)Nc1cnns1	FC(F)N=c1cn[nH]s1	0.416	0.432	<1